Conformers, computed (gas phase, atoms numbered as in the SMILES, hydrogens last, ±0.1 kcal/mol)

**COC(=O)c1cccc(C2CC2)c1[N+](=O)[O-]**

{"conformer": "1", "shape": "C1-O2-C3-O4 4°; O2-C3-C5-C6 -153°; C8-C9-C10-C11 -39°; C9-C13-N14-O15 69°", "energy_above_the_lowest_kcal_per_mol": 0.00}
{"conformer": "2", "shape": "C1-O2-C3-O4 0°; O2-C3-C5-C6 22°; C8-C9-C10-C11 -107°; C9-C13-N14-O15 72°", "energy_above_the_lowest_kcal_per_mol": 0.74}

**C1CO[C@H]2CCN[C@H]2C1**

{"conformer": "1", "shape": "C5 on C4 equatorial; N7 on C8 axial", "energy_above_the_lowest_kcal_per_mol": 0.00}
{"conformer": "2", "shape": "differs in other angles", "energy_above_the_lowest_kcal_per_mol": 1.97}
{"conformer": "3", "shape": "differs in other angles", "energy_above_the_lowest_kcal_per_mol": 2.26}
{"conformer": "4", "shape": "differs in other angles", "energy_above_the_lowest_kcal_per_mol": 3.02}

**C1CO[C@H]2CCN[C@@H]2C1**

{"conformer": "1", "shape": "C5 on C4 equatorial; N7 on C8 equatorial", "energy_above_the_lowest_kcal_per_mol": 0.00}
{"conformer": "2", "shape": "differs in other angles", "energy_above_the_lowest_kcal_per_mol": 5.90}

**CN[C@](COCCO)(c1cnnc(Cl)n1)P(C)C**

{"conformer": "1", "shape": "C1-N2-C3-C4 -50°; N2-C3-C4-O5 -54°; C3-C4-O5-C6 -169°; C4-O5-C6-C7 -62°; O5-C6-C7-O8 -50°", "energy_above_the_lowest_kcal_per_mol": 0.00}
{"conformer": "2", "shape": "C1-N2-C3-C4 53°; N2-C3-C4-O5 -85°; C3-C4-O5-C6 178°; C4-O5-C6-C7 -88°; O5-C6-C7-O8 -60°", "energy_above_the_lowest_kcal_per_mol": 0.36}
{"conformer": "3", "shape": "C1-N2-C3-C4 52°; N2-C3-C4-O5 43°; C3-C4-O5-C6 -165°; C4-O5-C6-C7 -79°; O5-C6-C7-O8 -60°", "energy_above_the_lowest_kcal_per_mol": 1.36}
{"conformer": "4", "shape": "C1-N2-C3-C4 63°; N2-C3-C4-O5 -80°; C3-C4-O5-C6 179°; C4-O5-C6-C7 170°; O5-C6-C7-O8 -64°", "energy_above_the_lowest_kcal_per_mol": 1.78}
{"conformer": "5", "shape": "C1-N2-C3-C4 177°; N2-C3-C4-O5 -164°; C3-C4-O5-C6 174°; C4-O5-C6-C7 173°; O5-C6-C7-O8 -63°", "energy_above_the_lowest_kcal_per_mol": 1.86}